**Electron affinities of radicals (computed, gas phase, 298.15 K, ±0.02 eV)**

| radical | anion | electron affinity (eV) |
| --- | --- | --- |
| CC#CCO[O] | CC#CCO[O-] | 1.382 |
| C=CC=C(C=O)C[NH] | C=CC=C(C=O)C[NH-] | 1.598 |
| O=C1[CH]CC(C2CO2)N1 | O=C1[CH-]CC(C2CO2)N1 | 1.644 |
| [CH2]S(=O)C1C=CCOO1 | [CH2-]S(=O)C1C=CCOO1 | 1.951 |
| [NH]CNC(=O)NCN | [NH-]CNC(=O)NCN | 1.977 |
| [O]CCN=CCO | [O-]CCN=CCO | 2.642 |
| NC[N]C(=O)NCN | NC[N-]C(=O)NCN | 2.698 |
| [O]CC=NCCO | [O-]CC=NCCO | 2.856 |
| O=C1CCC(C2CO2)[N]1 | O=C1CCC(C2CO2)[N-]1 | 2.901 |